Bond lengths and angles (computed, gas phase, atoms numbered as in the SMILES, hydrogens last)

CC/C=C/OCc1ccco1:

bond: length (Å)
C1-C2: 1.526
C2-C3: 1.499
C3=C4: 1.334
C4-O5: 1.359
O5-C6: 1.409
C6-C7: 1.485
C7:C8: 1.353
C8:C9: 1.435
C9:C10: 1.353
C10:O11: 1.364
O11:C7: 1.360

angle: value (degrees)
C1-C2-C3: 112.4
C2-C3-C4: 121.7
C3-C4-O5: 128.1
C4-O5-C6: 115.7
O5-C6-C7: 107.2
C6-C7-C8: 133.6
C6-C7-O11: 115.5
C8-C7-O11: 110.8
C7-C8-C9: 105.9
C8-C9-C10: 106.2
C9-C10-O11: 110.5
C10-O11-C7: 106.6

COC(=O)c1ccncc1OC(F)(F)F:

bond: length (Å)
C1-O2: 1.435
O2-C3: 1.331
C3=O4: 1.205
C3-C5: 1.497
C5:C6: 1.393
C6:C7: 1.386
C7:N8: 1.336
N8:C9: 1.330
C9:C10: 1.390
C10-O11: 1.390
O11-C12: 1.350
C12-F13: 1.333
C12-F14: 1.317
C12-F15: 1.334
C10:C5: 1.391

angle: value (degrees)
C1-O2-C3: 114.3
O2-C3-O4: 124.3
O2-C3-C5: 113.4
O4-C3-C5: 122.3
C3-C5-C6: 116.9
C3-C5-C10: 126.5
C6-C5-C10: 116.6
C5-C6-C7: 119.6
C6-C7-N8: 123.5
C7-N8-C9: 117.1
N8-C9-C10: 123.2
C9-C10-O11: 117.8
C9-C10-C5: 119.9
O11-C10-C5: 122.3

COc1cccc(C[C@@](N)(NC(=O)CF)[C@@H](C)n2ccnc2)c1:

bond: length (Å)
C1-O2: 1.414
O2-C3: 1.359
C3:C4: 1.396
C4:C5: 1.383
C5:C6: 1.394
C6:C7: 1.392
C7-C8: 1.511
C8-C9: 1.542
C9-N10: 1.447
C9-N11: 1.476
N11-C12: 1.348
C12=O13: 1.222
C12-C14: 1.516
C14-F15: 1.385
C9-C16: 1.549
C16-C17: 1.522
C16-N18: 1.457
N18:C19: 1.381
C19:C20: 1.368
C20:N21: 1.373
N21:C22: 1.313
C7:C23: 1.401
C23:C3: 1.391
C22:N18: 1.362

angle: value (degrees)
C1-O2-C3: 116.9
O2-C3-C4: 115.7
O2-C3-C23: 123.8
C4-C3-C23: 120.6
C3-C4-C5: 119.3
C4-C5-C6: 120.6
C5-C6-C7: 120.4
C6-C7-C8: 118.6
C6-C7-C23: 119.2
C8-C7-C23: 122.2
C7-C8-C9: 118.5
C8-C9-N10: 109.7
C8-C9-N11: 107.4
C8-C9-C16: 112.1

COc1cccc(C[C@@](N)(NC(=O)CF)[C@H](C)n2ccnc2)c1:

bond: length (Å)
C1-O2: 1.414
O2-C3: 1.360
C3:C4: 1.391
C4:C5: 1.395
C5:C6: 1.385
C6:C7: 1.401
C7-C8: 1.504
C8-C9: 1.544
C9-N10: 1.446
C9-N11: 1.476
N11-C12: 1.345
C12=O13: 1.222
C12-C14: 1.516
C14-F15: 1.386
C9-C16: 1.546
C16-C17: 1.526
C16-N18: 1.455
N18:C19: 1.378
C19:C20: 1.366
C20:N21: 1.374
N21:C22: 1.313
C7:C23: 1.388
C23:C3: 1.397
C22:N18: 1.366

angle: value (degrees)
C1-O2-C3: 116.9
O2-C3-C4: 124.4
O2-C3-C23: 115.4
C4-C3-C23: 120.2
C3-C4-C5: 118.8
C4-C5-C6: 121.1
C5-C6-C7: 120.1
C6-C7-C8: 120.2
C6-C7-C23: 118.9
C8-C7-C23: 120.8
C7-C8-C9: 114.6
C8-C9-N10: 107.4
C8-C9-N11: 110.0
C8-C9-C16: 112.7

COC(=O)c1cnc(C)nc1NC(F)(F)F:

bond: length (Å)
C1-O2: 1.435
O2-C3: 1.334
C3=O4: 1.216
C3-C5: 1.471
C5:C6: 1.389
C6:N7: 1.329
N7:C8: 1.341
C8-C9: 1.493
C8:N10: 1.332
N10:C11: 1.332
C11-N12: 1.362
N12-C13: 1.405
C13-F14: 1.331
C13-F15: 1.335
C13-F16: 1.330
C11:C5: 1.410

angle: value (degrees)
C1-O2-C3: 114.7
O2-C3-O4: 122.7
O2-C3-C5: 112.8
O4-C3-C5: 124.5
C3-C5-C6: 122.3
C3-C5-C11: 122.1
C6-C5-C11: 115.6
C5-C6-N7: 123.7
C6-N7-C8: 115.7
N7-C8-C9: 116.9
N7-C8-N10: 126.2
C9-C8-N10: 116.9
C8-N10-C11: 117.5
N10-C11-N12: 117.9